# Heats of reaction, calculated (gas phase, 298.15 K, machine-learned potential, ±5 kJ/mol)

{"reaction": "CC(C)C1CNc2csnc2C(C)C1[N+](=O)[O-] + 3 [H][H] → CC(C)C1CNc2csnc2C(C)C1N + 2 O", "type": "reduction of the nitro group with hydrogen", "heat_of_reaction_kj_per_mol": -429.9}
{"reaction": "CC(C)C1CNc2csnc2C(C)C1[N+](=O)[O-] + ClCl → CC(C)C1CNc2csnc2C(C)C1(Cl)[N+](=O)[O-] + Cl", "type": "chlorination of a saturated carbon", "heat_of_reaction_kj_per_mol": -102.8}
{"reaction": "CC(C)C1CNc2csnc2C(C)C1[N+](=O)[O-] + O[N+](=O)[O-] → CC(C)C1CNc2c(nsc2[N+](=O)[O-])C(C)C1[N+](=O)[O-] + O", "type": "nitration of the aromatic ring with nitric acid", "heat_of_reaction_kj_per_mol": -123.7}
{"reaction": "CC(C)C1CNc2csnc2C(C)C1[N+](=O)[O-] + ClCl → CC(C)C1CNc2c(nsc2Cl)C(C)C1[N+](=O)[O-] + Cl", "type": "chlorination of the aromatic ring", "heat_of_reaction_kj_per_mol": -111.9}
{"reaction": "CC(C)C1CNc2csnc2C(C)C1[N+](=O)[O-] + ClCl → CC1c2nscc2NCC(Cl)(C(C)C)C1[N+](=O)[O-] + Cl", "type": "chlorination of a saturated carbon", "heat_of_reaction_kj_per_mol": -119.5}
{"reaction": "CC(C)C1CNc2csnc2C(C)C1[N+](=O)[O-] + C → CC1CNc2csnc2C(C)C1[N+](=O)[O-] + CCC", "type": "exchange of groups with methane", "heat_of_reaction_kj_per_mol": 12.7}
{"reaction": "CC(C)C1CNc2nn[nH]c2C1CNc1ccc2snnc2c1 + ClCl → CC(C)C1CNc2nn[nH]c2C1C(Cl)Nc1ccc2snnc2c1 + Cl", "type": "chlorination of a saturated carbon", "heat_of_reaction_kj_per_mol": -139.6}
{"reaction": "CC(C)C1CNc2nn[nH]c2C1CNc1ccc2snnc2c1 + O[N+](=O)[O-] → CC(C)C1CNc2nn[nH]c2C1CNc1cc([N+](=O)[O-])c2snnc2c1 + O", "type": "nitration of the aromatic ring with nitric acid", "heat_of_reaction_kj_per_mol": -114.4}
{"reaction": "CC(C)C1CNc2nn[nH]c2C1CNc1ccc2snnc2c1 + ClCl → CC(C)C1CNc2nn[nH]c2C1CNc1cc2nnsc2cc1Cl + Cl", "type": "chlorination of the aromatic ring", "heat_of_reaction_kj_per_mol": -117.8}
{"reaction": "CC(C)C1CNc2nn[nH]c2C1CNc1ccc2snnc2c1 + ClCl → CC(C)(Cl)C1CNc2nn[nH]c2C1CNc1ccc2snnc2c1 + Cl", "type": "chlorination of a saturated carbon", "heat_of_reaction_kj_per_mol": -128.9}
{"reaction": "CC(C)C1CNc2nn[nH]c2C1CNc1ccc2snnc2c1 + ClCl → CC(C)C1CNc2nn[nH]c2C1CNc1cc(Cl)c2snnc2c1 + Cl", "type": "chlorination of the aromatic ring", "heat_of_reaction_kj_per_mol": -109.2}
{"reaction": "CC(C)C1CNc2nn[nH]c2C1CNc1ccc2snnc2c1 + C → CC1CNc2nn[nH]c2C1CNc1ccc2snnc2c1 + CCC", "type": "exchange of groups with methane", "heat_of_reaction_kj_per_mol": 13.5}
{"reaction": "CC(C)C1CNc2nn[nH]c2C1CNc1ccc2snnc2c1 + O[N+](=O)[O-] → CC(C)C1CNc2nn[nH]c2C1CNc1ccc2snnc2c1[N+](=O)[O-] + O", "type": "nitration of the aromatic ring with nitric acid", "heat_of_reaction_kj_per_mol": -94.8}